# Bonds broken and formed (calculated, isolated molecules, 298.15 K, bond dissociation enthalpies in kJ/mol, ±2 kJ/mol)

NCC1CCC(=O)CC1 + hydrogen fluoride (F) -> NF + CC1CCC(=O)CC1: ΔH 210.7 kJ/mol
  broken: N-C in NCC1CCC(=O)CC1 358.8, F-H in hydrogen fluoride (F) 570.3
  formed: N-F in NF 291.8, C-H in CC1CCC(=O)CC1 426.6